## Dissociation curves, computed (gas phase, molecules kept rigid in the shapes that they have in contact, zero with the same shapes far apart, machine-learned potential, ±0.4 kJ/mol)

### O=COCCO and CN (methylamine), H···N

distance (Å): energy (kJ/mol)
1.49: -15
1.69: -35
1.89: -40
2.09: -37
2.29: -33
2.59: -25
2.89: -19
3.39: -12
3.89: -7
4.89: -3
5.89: -2
7.89: -1

### C[S@@](=O)CP and COC (dimethyl ether), S···C

3.68: -13
3.88: -24
4.08: -27
4.28: -25
4.48: -22
4.78: -17
5.08: -13
5.58: -8
6.08: -5
7.08: -2
8.08: -1
10.08: 0